# Conformers (calculated, isolated molecules, atoms numbered as in the SMILES, hydrogens last, from a machine-learned potential, ±0.4 kJ/mol)

## N#C[C@@H]1CS[C@@H]2CCC[C@@H]2C[C@@H]1C(=O)N[C@@H]1CCSCS1

| conformer | shape | energy above the lowest (kJ/mol) |
| --- | --- | --- |
| 1 | C11-C12-C13-O14 -55°; C12-C13-N15-C16 173°; C13-N15-C16-C17 -121°; N15 on C16 equatorial | 0.0 |
| 2 | C11-C12-C13-O14 141°; C12-C13-N15-C16 -161°; C13-N15-C16-C17 -165° | 3.1 |
| 3 | C11-C12-C13-O14 -115°; C12-C13-N15-C16 18°; C13-N15-C16-C17 -161°; N15 on C16 equatorial | 4.3 |
| 4 | C11-C12-C13-O14 -4°; C12-C13-N15-C16 177°; C13-N15-C16-C17 -112°; N15 on C16 equatorial | 7.8 |
| 5 | C11-C12-C13-O14 -6°; C12-C13-N15-C16 172°; C13-N15-C16-C17 -88°; N15 on C16 equatorial | 8.0 |

## N#C[C@@H]1CS[C@@H]2CCC[C@@H]2C[C@H]1C(=O)N[C@@H]1CCSCS1

| conformer | shape | energy above the lowest (kJ/mol) |
| --- | --- | --- |
| 1 | C11-C12-C13-O14 45°; C12-C13-N15-C16 4°; C13-N15-C16-C17 -148°; N15 on C16 equatorial | 0.0 |
| 2 | C11-C12-C13-O14 116°; C12-C13-N15-C16 -176°; C13-N15-C16-C17 -75°; N15 on C16 axial | 2.5 |
| 3 | C11-C12-C13-O14 83°; C12-C13-N15-C16 176°; C13-N15-C16-C17 -90°; N15 on C16 equatorial | 5.2 |
| 4 | C11-C12-C13-O14 33°; C12-C13-N15-C16 -171°; C13-N15-C16-C17 -146°; N15 on C16 equatorial | 8.1 |
| 5 | C11-C12-C13-O14 -88°; C12-C13-N15-C16 176°; C13-N15-C16-C17 -97°; N15 on C16 equatorial | 15.8 |

## N#C[C@@H]1CS[C@@H]2CCC[C@@H]2C[C@H]1C(=O)N[C@H]1CCSCS1

| conformer | shape | energy above the lowest (kJ/mol) |
| --- | --- | --- |
| 1 | C11-C12-C13-O14 30°; C12-C13-N15-C16 -180°; C13-N15-C16-C17 67°; N15 on C16 axial | 0.0 |
| 2 | C11-C12-C13-O14 60°; C12-C13-N15-C16 179°; C13-N15-C16-C17 73°; N15 on C16 axial | 0.1 |
| 3 | C11-C12-C13-O14 59°; C12-C13-N15-C16 179°; C13-N15-C16-C17 73°; N15 on C16 axial | 0.1 |
| 4 | C11-C12-C13-O14 70°; C12-C13-N15-C16 -176°; C13-N15-C16-C17 116°; N15 on C16 equatorial | 11.0 |
| 5 | C11-C12-C13-O14 78°; C12-C13-N15-C16 -1°; C13-N15-C16-C17 170°; N15 on C16 axial | 14.3 |